Calculated reaction enthalpies from bond strengths (gas phase, 298.15 K, bond dissociation enthalpies in kJ/mol, ±2 kJ/mol):

O=C(O)CC(=O)C=CC1CO1 + methane (C) → methanol (CO) + O=CCC(=O)C=CC1CO1: ΔH 138.0 kJ/mol
  broken: O-C in O=C(O)CC(=O)C=CC1CO1 458.3, C-H in methane (C) 438.0
  formed: O-C in methanol (CO) 384.1, C-H in O=CCC(=O)C=CC1CO1 374.2